Calculated positions (nm), relaxed molecules. Atoms in the order of the SMILES, hydrogens last

atom	x (nm)	y (nm)	z (nm)
O1	-0.2346	0.1146	-0.0656
C2	-0.1653	0.0309	-0.1163
O3	-0.2036	-0.0399	-0.2223
C4	-0.0243	0.0032	-0.0658
C5	0.0174	-0.1423	-0.0751
O6	-0.0019	-0.2163	-0.1691
N7	0.0810	-0.1748	0.0416
C8	0.0809	-0.0729	0.1368
O9	0.1336	-0.0791	0.2443
C10	0.0000	0.0425	0.0795
C11	0.0672	0.1760	0.1025
Cl12	0.2236	0.1846	0.0166
H13	-0.1383	-0.1103	-0.2398
H14	0.0438	0.0577	-0.1321
H15	0.1223	-0.2652	0.0583
H16	-0.0955	0.0448	0.1326
H17	0.0053	0.2571	0.0656
H18	0.0886	0.1895	0.2081

Bonds of each atom but hydrogen, with their lengths:
O1: C2 0.1199
C2: O1 0.1199, O3 0.1331, C4 0.1523
O3: C2 0.1331, H13 0.0976
C4: C2 0.1523, C5 0.1516, C10 0.1525, H14 0.1096
C5: C4 0.1516, O6 0.1212, N7 0.1368
O6: C5 0.1212
N7: C5 0.1368, C8 0.1395, H15 0.1008
C8: N7 0.1395, O9 0.1199, C10 0.1521
O9: C8 0.1199
C10: C4 0.1525, C8 0.1521, C11 0.1512, H16 0.1093
C11: C10 0.1512, Cl12 0.1786, H17 0.1085, H18 0.1086
Cl12: C11 0.1786

Double bonds: O1=C2, C5=O6, C8=O9

SMILES: O=C(O)[C@@H]1C(=O)NC(=O)[C@H]1CCl

---

atom	x (nm)	y (nm)	z (nm)
C1	-0.0481	0.3112	0.0645
C2	0.0159	0.2114	0.0037
C3	-0.0385	0.0726	-0.0065
S4	-0.0742	0.0295	-0.1816
C5	-0.1924	0.1519	-0.2210
C6	-0.2884	0.1337	-0.3122
C7	-0.3793	0.2439	-0.3526
Cl8	-0.5504	0.2032	-0.3142
C9	0.0571	-0.0316	0.0456
C10	0.1832	-0.0496	-0.0121
C11	0.2710	-0.1441	0.0373
C12	0.2344	-0.2235	0.1464
O13	0.3275	-0.3134	0.1876
C14	0.2933	-0.3950	0.2980
C15	0.1094	-0.2072	0.2048
C16	0.0219	-0.1114	0.1535
H17	-0.1448	0.2958	0.1109
H18	-0.0051	0.4102	0.0704
H19	0.1125	0.2284	-0.0425
H20	-0.1324	0.0658	0.0485
H21	-0.1801	0.2476	-0.1713
H22	-0.3022	0.0377	-0.3601
H23	-0.3773	0.2618	-0.4598
H24	-0.3564	0.3361	-0.3000
H25	0.2126	0.0104	-0.0972
H26	0.3685	-0.1588	-0.0068
H27	0.3788	-0.4594	0.3151
H28	0.2055	-0.4562	0.2761
H29	0.2745	-0.3350	0.3871
H30	0.0786	-0.2671	0.2891
H31	-0.0754	-0.0992	0.1992

Bonds of each atom but hydrogen, with their lengths:
C1: C2 0.1332, H17 0.1084, H18 0.1081
C2: C1 0.1332, C3 0.1494, H19 0.1084
C3: C2 0.1494, S4 0.1838, C9 0.1507, H20 0.1090
S4: C3 0.1838, C5 0.1747
C5: S4 0.1747, C6 0.1337, H21 0.1085
C6: C5 0.1337, C7 0.1485, H22 0.1082
C7: C6 0.1485, Cl8 0.1800, H23 0.1087, H24 0.1086
Cl8: C7 0.1800
C9: C3 0.1507, C10 0.1398, C16 0.1387
C10: C9 0.1398, C11 0.1381, H25 0.1082
C11: C10 0.1381, C12 0.1398, H26 0.1080
C12: C11 0.1398, O13 0.1358, C15 0.1389
O13: C12 0.1358, C14 0.1415
C14: O13 0.1415, H27 0.1084, H28 0.1092, H29 0.1091
C15: C12 0.1389, C16 0.1395, H30 0.1079
C16: C9 0.1387, C15 0.1395, H31 0.1082

Double bonds: C1=C2, C5=C6
Aromatic bonds: C9:C10, C9:C16, C10:C11, C11:C12, C12:C15, C15:C16

SMILES: C=C[C@@H](S/C=C/CCl)c1ccc(OC)cc1

---

atom	x (nm)	y (nm)	z (nm)
C1	-0.2494	0.1132	0.1568
C2	-0.2269	0.1065	0.0251
C3	-0.3372	0.1170	-0.0757
C4	-0.0871	0.0865	-0.0273
C5	-0.0535	-0.0606	-0.0516
O6	-0.0719	-0.1377	0.0633
O7	-0.1321	-0.1046	-0.1565
C8	-0.1109	-0.2404	-0.1943
O9	0.0802	-0.0774	-0.0927
C10	0.1811	-0.0300	-0.0113
C11	0.2567	0.0767	-0.0587
C12	0.3640	0.1236	0.0162
C13	0.3955	0.0645	0.1380
C14	0.3196	-0.0425	0.1842
C15	0.2124	-0.0909	0.1099
H16	-0.3495	0.1252	0.1959
H17	-0.1679	0.1094	0.2280
H18	-0.3377	0.0300	-0.1411
H19	-0.4342	0.1265	-0.0273
H20	-0.3213	0.2046	-0.1390
H21	-0.0145	0.1245	0.0445
H22	-0.0730	0.1386	-0.1220
H23	-0.1518	-0.1048	0.1063
H24	-0.1876	-0.2630	-0.2674
H25	-0.1210	-0.3064	-0.1083
H26	-0.0124	-0.2530	-0.2387
H27	0.2307	0.1208	-0.1538
H28	0.4229	0.2063	-0.0210
H29	0.4790	0.1010	0.1961
H30	0.3444	-0.0896	0.2783
H31	0.1533	-0.1742	0.1441

Bonds of each atom but hydrogen, with their lengths:
C1: C2 0.1338, H16 0.1081, H17 0.1083
C2: C1 0.1338, C3 0.1498, C4 0.1506
C3: C2 0.1498, H18 0.1088, H19 0.1088, H20 0.1092
C4: C2 0.1506, C5 0.1528, H21 0.1089, H22 0.1090
C5: C4 0.1528, O6 0.1396, O7 0.1383, O9 0.1409
O6: C5 0.1396, H23 0.0965
O7: C5 0.1383, C8 0.1425
C8: O7 0.1425, H24 0.1083, H25 0.1089, H26 0.1088
O9: C5 0.1409, C10 0.1380
C10: O9 0.1380, C11 0.1391, C15 0.1392
C11: C10 0.1391, C12 0.1390, H27 0.1080
C12: C11 0.1390, C13 0.1390, H28 0.1081
C13: C12 0.1390, C14 0.1391, H29 0.1081
C14: C13 0.1391, C15 0.1391, H30 0.1081
C15: C10 0.1392, C14 0.1391, H31 0.1077

Double bond: C1=C2
Aromatic bonds: C10:C11, C10:C15, C11:C12, C12:C13, C13:C14, C14:C15

SMILES: C=C(C)C[C@@](O)(OC)Oc1ccccc1

---

atom	x (nm)	y (nm)	z (nm)
C1	-0.1887	0.2440	0.0042
C2	-0.0843	0.1610	-0.0102
C3	-0.1038	0.0175	-0.0107
C4	-0.0085	-0.0767	-0.0262
C5	-0.0399	-0.2205	-0.0330
O6	0.0413	-0.3060	-0.0504
Cl7	-0.2115	-0.2665	-0.0142
C8	0.1375	-0.0513	-0.0414
C9	0.2273	-0.0609	0.0735
O10	0.1914	0.0661	0.0183
H11	-0.2891	0.2056	0.0169
H12	-0.1757	0.3511	0.0037
H13	0.0156	0.1999	-0.0217
H14	-0.2059	-0.0166	0.0008
H15	0.1789	-0.0751	-0.1388
H16	0.1848	-0.0813	0.1710
H17	0.3302	-0.0902	0.0582

Bonds of each atom but hydrogen, with their lengths:
C1: C2 0.1341, H11 0.1082, H12 0.1079
C2: C1 0.1341, C3 0.1448, H13 0.1078
C3: C2 0.1448, C4 0.1349, H14 0.1083
C4: C3 0.1349, C5 0.1473, C8 0.1490
C5: C4 0.1473, O6 0.1192, Cl7 0.1787
O6: C5 0.1192
Cl7: C5 0.1787
C8: C4 0.1490, C9 0.1461, O10 0.1423, H15 0.1085
C9: C8 0.1461, O10 0.1431, H16 0.1083, H17 0.1081
O10: C8 0.1423, C9 0.1431

Double bonds: C1=C2, C3=C4, C5=O6

SMILES: C=C/C=C(/C(=O)Cl)[C@@H]1CO1

---

atom	x (nm)	y (nm)	z (nm)
N1	-0.1310	-0.0014	0.1927
C2	-0.0754	0.0863	0.0900
C3	0.0581	0.0319	0.0384
O4	0.1377	0.1073	-0.0173
N5	0.0776	-0.0989	0.0565
C6	0.1892	-0.1726	-0.0033
B7	0.3338	-0.1328	0.0530
O8	0.4250	-0.2284	0.0879
O9	0.3725	-0.0046	0.0645
C10	-0.1705	0.0971	-0.0255
C11	-0.1851	0.2022	-0.1115
C12	-0.2791	0.1761	-0.2148
C13	-0.3335	0.0513	-0.2051
S14	-0.2710	-0.0352	-0.0712
H15	-0.2263	0.0254	0.2132
H16	-0.0780	0.0067	0.2785
H17	-0.0535	0.1877	0.1244
H18	0.0014	-0.1485	0.1001
H19	0.1880	-0.1555	-0.1115
H20	0.1678	-0.2784	0.0118
H21	0.3916	-0.3176	0.0798
H22	0.3034	0.0550	0.0309
H23	-0.1292	0.2941	-0.1014
H24	-0.3054	0.2466	-0.2921
H25	-0.4080	0.0059	-0.2683

Bonds of each atom but hydrogen, with their lengths:
N1: C2 0.1460, H15 0.1011, H16 0.1012
C2: N1 0.1460, C3 0.1531, C10 0.1500, H17 0.1093
C3: C2 0.1531, O4 0.1230, N5 0.1335
O4: C3 0.1230
N5: C3 0.1335, C6 0.1465, H18 0.1008
C6: N5 0.1465, B7 0.1602, H19 0.1095, H20 0.1090
B7: C6 0.1602, O8 0.1367, O9 0.1344
O8: B7 0.1367, H21 0.0956
O9: B7 0.1344, H22 0.0972
C10: C2 0.1500, C11 0.1366, S14 0.1723
C11: C10 0.1366, C12 0.1421, H23 0.1080
C12: C11 0.1421, C13 0.1365, H24 0.1079
C13: C12 0.1365, S14 0.1712, H25 0.1077
S14: C10 0.1723, C13 0.1712

Double bond: C3=O4
Aromatic bonds: C10:C11, C10:S14, C11:C12, C12:C13, C13:S14

SMILES: N[C@@H](C(=O)NCB(O)O)c1cccs1

---

atom	x (nm)	y (nm)	z (nm)
F1	0.2188	-0.2568	0.1445
C2	0.1241	-0.2365	0.0458
C3	0.0745	-0.0946	0.0466
C4	0.1236	-0.0009	0.1366
C5	0.0752	0.1296	0.1341
C6	-0.0216	0.1667	0.0417
C7	-0.0725	0.0737	-0.0499
Si8	-0.2001	0.1233	-0.1762
C9	-0.0230	-0.0569	-0.0454
H10	0.0423	-0.3062	0.0640
H11	0.1706	-0.2606	-0.0498
H12	0.1989	-0.0302	0.2083
H13	0.1133	0.2022	0.2045
H14	-0.0583	0.2685	0.0415
H15	-0.1370	0.1863	-0.2940
H16	-0.2942	0.2202	-0.1167
H17	-0.2735	0.0032	-0.2207
H18	-0.0614	-0.1310	-0.1148

Bonds of each atom but hydrogen, with their lengths:
F1: C2 0.1383
C2: F1 0.1383, C3 0.1503, H10 0.1090, H11 0.1090
C3: C2 0.1503, C4 0.1389, C9 0.1393
C4: C3 0.1389, C5 0.1392, H12 0.1080
C5: C4 0.1392, C6 0.1389, H13 0.1081
C6: C5 0.1389, C7 0.1401, H14 0.1082
C7: C6 0.1401, Si8 0.1863, C9 0.1397
Si8: C7 0.1863, H15 0.1477, H16 0.1476, H17 0.1476
C9: C3 0.1393, C7 0.1397, H18 0.1085

Aromatic bonds: C3:C4, C3:C9, C4:C5, C5:C6, C6:C7, C7:C9

SMILES: FCc1cccc([SiH3])c1

---

atom	x (nm)	y (nm)	z (nm)
N1	-0.0816	-0.0771	-0.0601
C2	-0.0221	-0.0236	0.0381
C3	0.0711	0.0946	0.0389
C4	0.0515	0.1914	-0.0767
N5	0.0855	0.1287	-0.2045
O6	-0.0363	-0.0718	0.1640
C7	-0.1174	-0.1878	0.1763
S8	-0.0369	-0.3406	0.1251
H9	-0.0549	-0.0281	-0.1452
H10	0.1736	0.0567	0.0394
H11	0.0575	0.1472	0.1334
H12	-0.0533	0.2210	-0.0812
H13	0.1099	0.2816	-0.0561
H14	0.0687	0.1926	-0.2809
H15	0.1840	0.1054	-0.2068
H16	-0.1381	-0.1977	0.2823
H17	-0.2091	-0.1748	0.1197
H18	-0.0522	-0.3180	-0.0058

Bonds of each atom but hydrogen, with their lengths:
N1: C2 0.1267, H9 0.1018
C2: N1 0.1267, C3 0.1505, O6 0.1356
C3: C2 0.1505, C4 0.1520, H10 0.1093, H11 0.1090
C4: C3 0.1520, N5 0.1464, H12 0.1090, H13 0.1094
N5: C4 0.1464, H14 0.1010, H15 0.1012
O6: C2 0.1356, C7 0.1421
C7: O6 0.1421, S8 0.1801, H16 0.1085, H17 0.1085
S8: C7 0.1801, H18 0.1337

Double bond: N1=C2

SMILES: N=C(CCN)OCS

---

atom	x (nm)	y (nm)	z (nm)
O1	-0.0426	0.2687	-0.0268
C2	0.0772	0.2771	-0.0298
O3	0.1424	0.3940	-0.0450
C4	0.1750	0.1634	-0.0144
C5	0.1111	0.0292	-0.0225
C6	0.0026	-0.0237	0.0525
C7	-0.0095	-0.1497	0.0047
C8	-0.1029	-0.2593	0.0345
C9	-0.2474	-0.2390	0.0193
O10	-0.1856	-0.2378	0.1481
O11	0.0827	-0.1734	-0.0903
N12	0.1593	-0.0583	-0.1072
H13	0.0746	0.4623	-0.0516
H14	0.2524	0.1721	-0.0904
H15	0.2240	0.1767	0.0823
H16	-0.0571	0.0242	0.1277
H17	-0.0627	-0.3593	0.0240
H18	-0.3108	-0.3246	-0.0001
H19	-0.2826	-0.1427	-0.0152

Bonds of each atom but hydrogen, with their lengths:
O1: C2 0.1201
C2: O1 0.1201, O3 0.1347, C4 0.1508
O3: C2 0.1347, H13 0.0965
C4: C2 0.1508, C5 0.1489, H14 0.1088, H15 0.1092
C5: C4 0.1489, C6 0.1421, N12 0.1310
C6: C5 0.1421, C7 0.1353, H16 0.1073
C7: C6 0.1353, C8 0.1471, O11 0.1345
C8: C7 0.1471, C9 0.1467, O10 0.1421, H17 0.1083
C9: C8 0.1467, O10 0.1429, H18 0.1083, H19 0.1082
O10: C8 0.1421, C9 0.1429
O11: C7 0.1345, N12 0.1393
N12: C5 0.1310, O11 0.1393

Double bond: O1=C2
Aromatic bonds: C5:C6, C5:N12, C6:C7, C7:O11, O11:N12

SMILES: O=C(O)Cc1cc([C@@H]2CO2)on1